## Geometry and vibrations, calculated (isolated molecules, Å, at the energy minimum)

### CC(C)CCCCF, C7H15F

Harmonic vibrations (cm^-1): 40, 71, 111, 128, 164, 230, 259, 274, 301, 380, 430, 441, 525, 744, 820, 838, 906, 930, 943, 967, 978, 1038, 1075, 1093, 1104, 1166, 1183, 1205, 1234, 1262, 1301, 1312, 1338, 1351, 1377, 1394, 1407, 1417, 1423, 1428, 1479, 1485, 1496, 1502, 1510, 1512, 1519, 1522, 3000, 3013, 3025, 3027, 3028, 3035, 3044, 3050, 3069, 3090, 3096, 3101, 3108, 3109, 3116
Zero-point energy: 5.736 eV
Entropy at 298.15 K (vibrations below 60 cm^-1 counted as 60): 413.2 J/(mol K)
Rotational constants (GHz): 4.715, 0.696, 0.670

23
CC(C)CCCCF
C -1.270 0.969 -1.747
C -1.332 0.993 -0.224
C -2.782 0.964 0.243
C -0.555 -0.164 0.400
C 0.937 -0.165 0.099
C 1.671 -1.271 0.844
C 3.153 -1.285 0.570
F 3.729 -0.098 1.014
H -1.669 0.025 -2.126
H -0.252 1.079 -2.118
H -1.867 1.777 -2.170
H -0.877 1.927 0.124
H -2.849 0.995 1.330
H -3.342 1.809 -0.156
H -3.271 0.049 -0.097
H -0.694 -0.133 1.485
H -0.998 -1.108 0.061
H 1.367 0.800 0.374
H 1.106 -0.290 -0.973
H 1.268 -2.246 0.557
H 1.514 -1.166 1.920
H 3.653 -2.100 1.091
H 3.360 -1.361 -0.499

### CC(=O)OC/N=C\N, C4H8N2O2

Harmonic vibrations (cm^-1): 43, 48, 106, 175, 234, 312, 365, 406, 487, 570, 610, 658, 664, 698, 872, 978, 989, 1015, 1056, 1075, 1111, 1172, 1281, 1305, 1322, 1404, 1435, 1439, 1480, 1488, 1532, 1656, 1718, 1775, 3053, 3068, 3140, 3142, 3144, 3183, 3506, 3691
Zero-point energy: 3.559 eV
Entropy at 298.15 K (vibrations below 60 cm^-1 counted as 60): 384.5 J/(mol K)
Rotational constants (GHz): 3.864, 1.428, 1.166

16
CC(=O)OC/N=C\N
C 1.120 0.171 -2.475
C 0.400 0.410 -1.183
O -0.789 0.624 -1.091
O 1.243 0.369 -0.150
C 0.699 0.599 1.171
N 0.396 -0.637 1.837
C -0.826 -1.024 1.868
N -1.928 -0.444 1.315
H 0.415 0.207 -3.297
H 1.890 0.927 -2.605
H 1.613 -0.798 -2.440
H -0.144 1.286 1.080
H 1.515 1.081 1.698
H -1.038 -1.919 2.444
H -1.796 0.135 0.496
H -2.770 -0.988 1.331

### C=C[C@H]1C=C[C@@H](Br)C=C1, C8H9Br

Harmonic vibrations (cm^-1): 30, 86, 153, 185, 275, 278, 361, 455, 456, 572, 576, 659, 679, 763, 795, 879, 911, 939, 953, 997, 1001, 1016, 1016, 1028, 1121, 1146, 1173, 1186, 1222, 1275, 1316, 1353, 1379, 1419, 1442, 1454, 1677, 1683, 1722, 3012, 3107, 3142, 3155, 3168, 3168, 3190, 3192, 3237
Zero-point energy: 3.968 eV
Entropy at 298.15 K (vibrations below 60 cm^-1 counted as 60): 394.7 J/(mol K)
Rotational constants (GHz): 2.467, 0.571, 0.560

18
C=C[C@H]1C=C[C@@H](Br)C=C1
C 2.324 -1.822 -0.700
C 1.222 -1.077 -0.757
C 0.648 -0.327 0.420
C 0.653 1.148 0.142
C -0.451 1.889 0.039
C -1.812 1.323 0.211
Br -2.777 1.479 -1.529
C -1.835 -0.100 0.632
C -0.728 -0.836 0.735
H 2.879 -1.931 0.224
H 2.699 -2.340 -1.570
H 0.675 -0.976 -1.689
H 1.301 -0.525 1.277
H 1.622 1.609 -0.000
H -0.385 2.945 -0.183
H -2.432 1.944 0.851
H -2.803 -0.529 0.855
H -0.801 -1.872 1.043